Conformers, calculated (isolated molecules, atoms numbered as in the SMILES, hydrogens last, ±0.1 kcal/mol)

CN(c1nnnc2nnoc12)C(C)(C)c1ccc2nsnc2c1:

conformer	shape	ΔE (kcal/mol)
1	C1-N2-C3-N4 -154°; C1-N2-C12-C13 86°; N2-C12-C15-C16 45°	0.00
2	C1-N2-C3-N4 155°; C1-N2-C12-C13 32°; N2-C12-C15-C16 137°	0.26
3	C1-N2-C3-N4 151°; C1-N2-C12-C13 155°; N2-C12-C15-C16 56°	0.78
4	C1-N2-C3-N4 15°; C1-N2-C12-C13 -20°; N2-C12-C15-C16 45°	0.95
5	C1-N2-C3-N4 -13°; C1-N2-C12-C13 20°; N2-C12-C15-C16 148°	1.33

CN(c1nnncc1[C@@H](O)[C@H]1CC[C@@H](S)SC1)[C@H](NN)[N+](=O)[O-]:

conformer	shape	ΔE (kcal/mol)
1	C1-N2-C3-N4 7°; C7-C8-C9-O10 106°; C8-C9-O10-H29 -53°; C8-C9-C11-C12 53°; C13-C14-S15-H36 177°; C9 on C11 equatorial; S15 on C14 axial	0.00
2	C1-N2-C3-N4 82°; C7-C8-C9-O10 -7°; C8-C9-O10-H29 179°; C8-C9-C11-C12 180°; C13-C14-S15-H36 -49°; C9 on C11 equatorial; S15 on C14 axial	4.41
3	C1-N2-C3-N4 87°; C7-C8-C9-O10 114°; C8-C9-O10-H29 54°; C8-C9-C11-C12 53°; C13-C14-S15-H36 73°; C9 on C11 equatorial; S15 on C14 axial; hydrogen bond O10-H···O23 2.05 Å; hydrogen bond N19-H···N4 2.20 Å	6.88
4	C1-N2-C3-N4 87°; C7-C8-C9-O10 107°; C8-C9-O10-H29 35°; C8-C9-C11-C12 58°; C13-C14-S15-H36 74°; C9 on C11 equatorial; S15 on C14 axial; hydrogen bond N20-H···O23 2.19 Å	8.22
5	C1-N2-C3-N4 -98°; C7-C8-C9-O10 121°; C8-C9-O10-H29 -162°; C8-C9-C11-C12 61°; C13-C14-S15-H36 63°; C9 on C11 equatorial; S15 on C14 axial	8.37

CN(c1nnncc1/C=N/O)[C@@]1(F)CSCS1:

conformer	shape	ΔE (kcal/mol)
1	C1-N2-C3-N4 -112°; C7-C8-C9-N10 22°; C9-N10-O11-H23 -179°; C1-N2-C12-F13 57°	0.00
2	C1-N2-C3-N4 -102°; C7-C8-C9-N10 17°; C9-N10-O11-H23 -180°; C1-N2-C12-F13 53°	0.19
3	C1-N2-C3-N4 36°; C7-C8-C9-N10 7°; C9-N10-O11-H23 -179°; C1-N2-C12-F13 -174°	0.31
4	C1-N2-C3-N4 -34°; C7-C8-C9-N10 -14°; C9-N10-O11-H23 178°; C1-N2-C12-F13 -172°	0.68
5	C1-N2-C3-N4 34°; C7-C8-C9-N10 13°; C9-N10-O11-H23 -179°; C1-N2-C12-F13 170°	0.72

CN(c1nnncc1/C=N\O)[C@@]1(F)CSCS1:

conformer	shape	ΔE (kcal/mol)
1	C1-N2-C3-N4 -113°; C7-C8-C9-N10 32°; C9-N10-O11-H23 178°; C1-N2-C12-F13 -54°	0.00
2	C1-N2-C3-N4 -125°; C7-C8-C9-N10 34°; C9-N10-O11-H23 178°; C1-N2-C12-F13 65°	0.53
3	C1-N2-C3-N4 34°; C7-C8-C9-N10 23°; C9-N10-O11-H23 177°; C1-N2-C12-F13 -173°	1.66
4	C1-N2-C3-N4 32°; C7-C8-C9-N10 26°; C9-N10-O11-H23 177°; C1-N2-C12-F13 171°	2.15

CN(c1nnnn1CO)C1(NN)CCCC1:

conformer	shape	ΔE (kcal/mol)
1	C1-N2-C3-N4 -108°; N6-N7-C8-O9 86°; N7-C8-O9-H22 -70°; C1-N2-C10-N11 -53°; N2-C10-N11-N12 -49°	0.00
2	C1-N2-C3-N4 114°; N6-N7-C8-O9 95°; N7-C8-O9-H22 60°; C1-N2-C10-N11 172°; N2-C10-N11-N12 -50°	0.29
3	C1-N2-C3-N4 105°; N6-N7-C8-O9 -87°; N7-C8-O9-H22 70°; C1-N2-C10-N11 -49°; N2-C10-N11-N12 -64°; hydrogen bond N12-H···N4 2.11 Å	0.32
4	C1-N2-C3-N4 49°; N6-N7-C8-O9 -80°; N7-C8-O9-H22 69°; C1-N2-C10-N11 65°; N2-C10-N11-N12 48°	1.00
5	C1-N2-C3-N4 37°; N6-N7-C8-O9 94°; N7-C8-O9-H22 -70°; C1-N2-C10-N11 116°; N2-C10-N11-N12 -54°; hydrogen bond N11-H···O9 2.22 Å	2.62

CN(c1nnno1)N(P(C)C)[Si](C)(C)CC(N)=O:

conformer	shape	ΔE (kcal/mol)
1	C1-N2-C3-N4 -168°; C1-N2-N8-P9 -96°; N2-N8-P9-C10 -51°; N2-N8-Si12-C13 122°; N8-Si12-C15-C16 59°	0.00
2	C1-N2-C3-N4 -164°; C1-N2-N8-P9 -103°; N2-N8-P9-C10 -49°; N2-N8-Si12-C13 -132°; N8-Si12-C15-C16 -133°	0.42
3	C1-N2-C3-N4 -169°; C1-N2-N8-P9 -97°; N2-N8-P9-C10 48°; N2-N8-Si12-C13 -81°; N8-Si12-C15-C16 -60°	0.47
4	C1-N2-C3-N4 -165°; C1-N2-N8-P9 77°; N2-N8-P9-C10 -131°; N2-N8-Si12-C13 167°; N8-Si12-C15-C16 -80°; hydrogen bond N17-H···N4 2.09 Å	0.48
5	C1-N2-C3-N4 14°; C1-N2-N8-P9 -103°; N2-N8-P9-C10 -50°; N2-N8-Si12-C13 -93°; N8-Si12-C15-C16 -62°	1.87